Calculated molecules in contact (isolated molecules, best geometry found, against the relaxed molecules far apart, from a machine-learned potential, ±0.004 eV)

pair: interaction energy (eV) | closest contact
- CC(=O)/C=C/O with acetylene (C#C): -0.184 | H···C 2.36 Å
- CC(O)(O)CCl with methylamine (CN): -0.410 | H···N 1.87 Å
- CC/C=C/N with dimethyl ether (COC): -0.219 | H···O 2.08 Å
- water (O) with phenol (Oc1ccccc1): -0.298 | O···H 1.88 Å
- O/C(=C/Cl)CBr with acetic acid (CC(=O)O): -0.483 | H···O 1.78 Å
- Clc1ccco1 with water (O): -0.164 | O···H 2.17 Å

16
CC(=O)/C=C/O and C#C, interaction energy -0.184 eV
C 0.07 2.63 -1.21
C -0.17 1.89 0.09
O -0.54 2.49 1.09
C 0.04 0.44 0.14
C 0.43 -0.28 -0.91
O 0.62 -1.61 -0.94
H -0.58 2.25 -1.99
H 1.10 2.50 -1.54
H -0.12 3.68 -1.05
H -0.15 -0.03 1.10
H 0.63 0.16 -1.88
H 0.39 -1.99 -0.08
C 0.10 -3.29 1.90
C -0.97 -2.78 1.68
H 1.04 -3.74 2.10
H -1.91 -2.33 1.50

20
CC(O)(O)CCl and CN, interaction energy -0.410 eV
C -1.52 -0.76 0.16
C -0.19 -1.03 -0.52
O 0.86 -1.05 0.39
O -0.03 -0.03 -1.49
C -0.23 -2.41 -1.16
Cl 1.21 -2.70 -2.18
H -1.72 -1.52 0.91
H -2.33 -0.74 -0.57
H -1.47 0.21 0.65
H 0.95 -0.14 0.77
H 0.76 -0.27 -1.99
H -0.25 -3.18 -0.40
H -1.10 -2.50 -1.81
C 0.25 2.56 0.83
N 1.28 1.62 1.28
H -0.64 2.43 1.44
H 0.55 3.61 0.88
H -0.02 2.32 -0.20
H 1.51 1.79 2.25
H 2.14 1.78 0.75

23
CC/C=C/N and COC, interaction energy -0.219 eV
C -2.75 1.42 0.12
C -1.57 2.21 -0.45
C -0.31 1.41 -0.49
C 0.37 1.16 -1.62
N 1.59 0.49 -1.70
H -2.52 1.06 1.13
H -3.65 2.03 0.18
H -2.96 0.55 -0.50
H -1.82 2.55 -1.46
H -1.43 3.11 0.15
H 0.07 1.02 0.45
H 0.01 1.55 -2.56
H 1.73 -0.01 -2.56
H 1.80 -0.09 -0.90
C 0.31 -2.06 0.47
O 1.51 -1.36 0.72
C 2.26 -1.96 1.75
H -0.21 -1.54 -0.32
H 0.51 -3.09 0.16
H -0.32 -2.08 1.37
H 3.16 -1.37 1.88
H 2.53 -2.99 1.49
H 1.69 -1.97 2.68